## Bond dissociation enthalpy by substituent (computed, isolated molecules, 298.15 K, machine-learned potential, ±2 kJ/mol)

{"substituent": "isopropyl", "molecule": "CCCNS(=O)(=O)CC(C)C", "product": "CCC[NH] + CC(C)C[S](=O)=O", "bond_dissociation_enthalpy_kj_per_mol": 307.8}
{"substituent": "carbamoyl", "molecule": "CCCNS(=O)(=O)CC(N)=O", "product": "CCC[NH] + NC(=O)C[S](=O)=O", "bond_dissociation_enthalpy_kj_per_mol": 321.0}
{"substituent": "methylthio", "molecule": "CCCNS(=O)(=O)CSC", "product": "CCC[NH] + CSC[S](=O)=O", "bond_dissociation_enthalpy_kj_per_mol": 315.2}
{"substituent": "mercapto", "molecule": "CCCNS(=O)(=O)CS", "product": "CCC[NH] + O=[S](=O)CS", "bond_dissociation_enthalpy_kj_per_mol": 319.2}
{"substituent": "formyl", "molecule": "CCCNS(=O)(=O)CC=O", "product": "CCC[NH] + O=CC[S](=O)=O", "bond_dissociation_enthalpy_kj_per_mol": 322.4}
{"substituent": "ethynyl", "molecule": "C#CCS(=O)(=O)NCCC", "product": "C#CC[S](=O)=O + CCC[NH]", "bond_dissociation_enthalpy_kj_per_mol": 318.4}
{"substituent": "aminomethyl", "molecule": "CCCNS(=O)(=O)CCN", "product": "CCC[NH] + NCC[S](=O)=O", "bond_dissociation_enthalpy_kj_per_mol": 309.6}
{"substituent": "tert-butyl", "molecule": "CCCNS(=O)(=O)CC(C)(C)C", "product": "CCC[NH] + CC(C)(C)C[S](=O)=O", "bond_dissociation_enthalpy_kj_per_mol": 307.8}
{"substituent": "ethyl", "molecule": "CCCNS(=O)(=O)CCC", "product": "CCC[NH] + CCC[S](=O)=O", "bond_dissociation_enthalpy_kj_per_mol": 311.4}
{"substituent": "acetyl", "molecule": "CCCNS(=O)(=O)CC(C)=O", "product": "CCC[NH] + CC(=O)C[S](=O)=O", "bond_dissociation_enthalpy_kj_per_mol": 324.8}
{"substituent": "fluoro", "molecule": "CCCNS(=O)(=O)CF", "product": "CCC[NH] + O=[S](=O)CF", "bond_dissociation_enthalpy_kj_per_mol": 319.6}
{"substituent": "chloro", "molecule": "CCCNS(=O)(=O)CCl", "product": "CCC[NH] + O=[S](=O)CCl", "bond_dissociation_enthalpy_kj_per_mol": 323.0}